Bond dissociation enthalpy by substituent (calculated, isolated molecules, 298.15 K, from a machine-learned potential, ±1.9 kJ/mol)

substituent	molecule	product	bond dissociation enthalpy (kJ/mol)
hydroxymethyl	CC(=O)CCC(C)CO	CC(=O)[CH]CC(C)CO + [H]	378
aminomethyl	CC(=O)CCC(C)CN	CC(=O)[CH]CC(C)CN + [H]	385
acetoxy	CC(=O)CCC(C)OC(C)=O	CC(=O)[CH]CC(C)OC(C)=O + [H]	386
amino	CC(=O)CCC(C)N	CC(=O)[CH]CC(C)N + [H]	387
fluoro	CC(=O)CCC(C)F	CC(=O)[CH]CC(C)F + [H]	388
carbamoyl	CC(=O)CCC(C)C(N)=O	CC(=O)[CH]CC(C)C(N)=O + [H]	388
bromo	CC(=O)CCC(C)Br	CC(=O)[CH]CC(C)Br + [H]	388
cyano	CC(=O)CCC(C)C#N	CC(=O)[CH]CC(C)C#N + [H]	390